**Vibrations, calculated (isolated molecules, harmonic)**

**NC[C@@H]1CC=CCC1, C7H13N**

Frequencies (harmonic, cm-1): 100, 133, 191, 218, 275, 371, 388, 426, 488, 514, 663, 738, 802, 859, 867, 891, 937, 961, 966, 990, 1056, 1065, 1089, 1121, 1132, 1166, 1169, 1213, 1262, 1291, 1313, 1333, 1376, 1376, 1391, 1404, 1407, 1429, 1481, 1486, 1493, 1503, 1664, 1703, 2987, 2997, 3016, 3019, 3028, 3055, 3062, 3070, 3077, 3152, 3174, 3499, 3586
Zero-point energy: 505 kJ/mol
Entropy at 298.15 K (vibrations below 60 cm^-1 counted as 60): 365.1 J/(mol K)
Rotational constants (GHz): 4.115, 1.362, 1.094

**NC[C@@H]1CCC=C[C@@H]1C(F)(F)F, C8H12F3N**

Frequencies (harmonic, cm-1): 48, 105, 131, 160, 196, 212, 232, 260, 297, 339, 398, 426, 468, 502, 531, 557, 582, 671, 735, 754, 797, 864, 879, 897, 943, 967, 994, 1005, 1058, 1067, 1085, 1113, 1145, 1158, 1168, 1186, 1217, 1227, 1275, 1298, 1302, 1331, 1349, 1377, 1383, 1397, 1417, 1428, 1435, 1483, 1504, 1517, 1669, 1709, 3006, 3018, 3026, 3050, 3052, 3068, 3076, 3105, 3162, 3190, 3527, 3608
Zero-point energy: 521 kJ/mol
Entropy at 298.15 K (vibrations below 60 cm^-1 counted as 60): 432.2 J/(mol K)
Rotational constants (GHz): 1.120, 0.935, 0.638

**NC[C@@H]1CCC=C[C@H]1C1CC1, C10H17N**

Frequencies (harmonic, cm-1): 62, 88, 109, 148, 167, 227, 244, 271, 316, 341, 389, 438, 481, 512, 556, 678, 741, 782, 808, 829, 852, 862, 899, 920, 926, 943, 987, 996, 1017, 1040, 1052, 1070, 1078, 1101, 1115, 1132, 1140, 1155, 1165, 1203, 1215, 1224, 1238, 1270, 1290, 1291, 1329, 1361, 1379, 1389, 1393, 1406, 1416, 1429, 1473, 1483, 1495, 1500, 1516, 1663, 1702, 2964, 2982, 3014, 3017, 3030, 3062, 3075, 3104, 3138, 3141, 3146, 3147, 3170, 3224, 3237, 3505, 3593
Zero-point energy: 669 kJ/mol
Entropy at 298.15 K (vibrations below 60 cm^-1 counted as 60): 430.5 J/(mol K)
Rotational constants (GHz): 1.279, 0.980, 0.586